Isomers (computed, gas phase, 298.15 K):

C13H29N3O3Si (±0.013 eV)

| isomer | relative enthalpy (eV) |
| --- | --- |
| CC[Si@](C)(CCCN)O[C@H](C)N(CC(N)=O)C1(O)CC1 | 0.000 |
| CC[Si@](C)(CCCN)O[C@@H](C)N(CC(N)=O)C1(O)CC1 | 0.024 |

C12H15N3O (±0.011 eV)

| isomer | relative enthalpy (eV) |
| --- | --- |
| C=CNNc1cc2c(c(/C=N/O)c1C)CC2 | 0.000 |
| C=CNNc1cc2c(c(/C=N\O)c1C)CC2 | 0.081 |

C8H8O5 (±0.02 eV)

| isomer | relative enthalpy (eV) |
| --- | --- |
| COC(=O)c1ccc(C(=O)OC)o1 | 0.000 |
| COc1cc(C(=O)O)oc1C(C)=O | 0.295 |
| C#CCC(=O)OC(=O)CCC(=O)O | 0.373 |
| C#CCCC(=O)OC(=O)CC(=O)O | 0.392 |
| C#CCC(=O)OC(=O)COC(C)=O | 0.840 |
| COc1cc(OC(C)=O)c(C=O)o1 | 0.840 |
| C#CCC(=O)OC(=O)CC(=O)OC | 0.932 |
| CC(=O)OOC(=O)Cc1ccco1 | 2.160 |

C4H5N3O2 (±0.008 eV)

| isomer | relative enthalpy (eV) |
| --- | --- |
| Cc1nnoc1/C=N/O | 0.000 |
| Cc1nnoc1/C=N\O | 0.086 |

C12H20O (±0.01 eV)

| isomer | relative enthalpy (eV) |
| --- | --- |
| C=C[C@@H](C[C@@H](C=C)C(C)=O)C(C)C | 0.000 |
| C=C[C@H](C[C@@H](C=C)C(C)C)C(C)=O | 0.037 |

C10H7NO3 (±0.03 eV)

| isomer | relative enthalpy (eV) |
| --- | --- |
| N#Cc1ccc(C(=O)CC(=O)O)cc1 | 0.000 |
| N#Cc1ccc(CC(=O)C(=O)O)cc1 | 0.175 |
| O=C(O)c1cc(-c2ccccc2)no1 | 1.135 |
| O=C(Oc1ccccc1)c1cnoc1 | 1.691 |
| C#Cc1cc(C=O)cc(OC(C)=O)n1 | 2.067 |